**Bond strengths, computed (gas phase, 298.15 K, some bonds left out, from a machine-learned potential, ±0.6 kcal/mol)**

**CC(=O)Nc1ccccc1C(=O)Cc1ccc(C(C)C)cn1**

bond,radicals formed,bond dissociation enthalpy (kcal/mol)
C-C,[CH3] + CC(C)c1ccc(CC(=O)c2ccccc2N[C]=O)nc1,88.5
C-N,C[C]=O + CC(C)c1ccc(CC(=O)c2ccccc2[NH])nc1,87.4
C-N,CC([NH])=O + CC(C)c1ccc(CC(=O)c2[c]cccc2)nc1,113.9
C-C,CC(=O)Nc1[c]cccc1 + CC(C)c1ccc(C[C]=O)nc1,103.2
C-C,CC(=O)Nc1ccccc1[C]=O + [CH2]c1ccc(C(C)C)cn1,74.4
C-C,[CH2]C(=O)c1ccccc1NC(C)=O + CC(C)c1cc[c]nc1,95.2
C-C,CC(=O)Nc1ccccc1C(=O)Cc1cc[c]cn1 + C[CH]C,102.3
C-C,C[CH]c1ccc(CC(=O)c2ccccc2NC(C)=O)nc1 + [CH3],76.6
C-H,[CH2]C(=O)Nc1ccccc1C(=O)Cc1ccc(C(C)C)cn1 + [H],97.6
N-H,CC(=O)[N]c1ccccc1C(=O)Cc1ccc(C(C)C)cn1 + [H],105.2
C-H,CC(=O)Nc1[c]cccc1C(=O)Cc1ccc(C(C)C)cn1 + [H],112.6
C-H,CC(=O)Nc1c[c]ccc1C(=O)Cc1ccc(C(C)C)cn1 + [H],112.4
C-H,CC(=O)Nc1cc[c]cc1C(=O)Cc1ccc(C(C)C)cn1 + [H],113.7
C-H,CC(=O)Nc1ccc[c]c1C(=O)Cc1ccc(C(C)C)cn1 + [H],112.0
C-H,CC(=O)Nc1ccccc1C(=O)[CH]c1ccc(C(C)C)cn1 + [H],86.3
C-H,CC(=O)Nc1ccccc1C(=O)Cc1[c]cc(C(C)C)cn1 + [H],113.3
C-H,CC(=O)Nc1ccccc1C(=O)Cc1c[c]c(C(C)C)cn1 + [H],111.5
C-H,C[C](C)c1ccc(CC(=O)c2ccccc2NC(C)=O)nc1 + [H],86.9
C-H,[CH2]C(C)c1ccc(CC(=O)c2ccccc2NC(C)=O)nc1 + [H],101.7
C-H,CC(=O)Nc1ccccc1C(=O)Cc1ccc(C(C)C)[c]n1 + [H],107.5

**O=C1OCCC1c1ccncc1**

bond,radicals formed,bond dissociation enthalpy (kcal/mol)
C-C,O=C1[CH]CCO1 + [c]1ccncc1,96.3
C-H,O=C1O[CH]CC1c1ccncc1 + [H],97.5
C-H,O=C1OC[CH]C1c1ccncc1 + [H],99.3
C-H,O=C1OCC[C]1c1ccncc1 + [H],83.2
C-H,O=C1OCCC1c1[c]cncc1 + [H],112.7
C-H,O=C1OCCC1c1c[c]ncc1 + [H],107.4

**O=CN(CF)Cc1ccccc1**

bond,radicals formed,bond dissociation enthalpy (kcal/mol)
C-N,[CH]=O + FC[N]Cc1ccccc1,96.3
C-N,O=C[N]Cc1ccccc1 + [CH2]F,100.1
C-F,[CH2]N(C=O)Cc1ccccc1 + [F],109.8
C-N,O=C[N]CF + [CH2]c1ccccc1,84.9
C-C,[CH2]N(C=O)CF + [c]1ccccc1,98.1
C-H,O=[C]N(CF)Cc1ccccc1 + [H],94.8
C-H,O=CN([CH]F)Cc1ccccc1 + [H],99.5
C-H,O=CN([CH]c1ccccc1)CF + [H],88.0
C-H,O=CN(CF)Cc1[c]cccc1 + [H],112.7
C-H,O=CN(CF)Cc1c[c]ccc1 + [H],112.7
C-H,O=CN(CF)Cc1cc[c]cc1 + [H],112.9

**O=[N+]([O-])c1ccc(-c2ccnc([SiH3])n2)cc1**

bond,radicals formed,bond dissociation enthalpy (kcal/mol)
C-C,O=[N+]([O-])c1cc[c]cc1 + [SiH3]c1n[c]ccn1,113.9
C-Si,O=[N+]([O-])c1ccc(-c2ccn[c]n2)cc1 + [SiH3],91.9
C-H,O=[N+]([O-])c1[c]cc(-c2ccnc([SiH3])n2)cc1 + [H],115.6
C-H,O=[N+]([O-])c1c[c]c(-c2ccnc([SiH3])n2)cc1 + [H],112.3
C-H,O=[N+]([O-])c1ccc(-c2[c]cnc([SiH3])n2)cc1 + [H],112.3
C-H,O=[N+]([O-])c1ccc(-c2c[c]nc([SiH3])n2)cc1 + [H],106.7
Si-H,O=[N+]([O-])c1ccc(-c2ccnc([SiH2])n2)cc1 + [H],90.2

**O=C(Nc1cccnc1)Nc1cnc(O)c(OC(F)(F)F)n1**

bond,radicals formed,bond dissociation enthalpy (kcal/mol)
C-N,O=[C]Nc1cnc(O)c(OC(F)(F)F)n1 + [NH]c1cccnc1,84.7
C-N,[NH]C(=O)Nc1cnc(O)c(OC(F)(F)F)n1 + [c]1cccnc1,107.4
C-N,O=[C]Nc1cccnc1 + [NH]c1cnc(O)c(OC(F)(F)F)n1,83.1
C-N,[NH]C(=O)Nc1cccnc1 + Oc1nc[c]nc1OC(F)(F)F,108.5
C-O,O=C(Nc1cccnc1)Nc1cn[c]c(OC(F)(F)F)n1 + [OH],113.0
C-O,O=C(Nc1cccnc1)Nc1cnc(O)[c]n1 + [O]C(F)(F)F,108.2
C-O,[O]c1nc(NC(=O)Nc2cccnc2)cnc1O + F[C](F)F,68.9
C-F,O=C(Nc1cccnc1)Nc1cnc(O)c(O[C](F)F)n1 + [F],126.8
N-H,O=C([N]c1cccnc1)Nc1cnc(O)c(OC(F)(F)F)n1 + [H],95.3
C-H,O=C(Nc1[c]ccnc1)Nc1cnc(O)c(OC(F)(F)F)n1 + [H],113.2
C-H,O=C(Nc1c[c]cnc1)Nc1cnc(O)c(OC(F)(F)F)n1 + [H],112.9
C-H,O=C(Nc1cc[c]nc1)Nc1cnc(O)c(OC(F)(F)F)n1 + [H],108.4
C-H,O=C(Nc1[c]nccc1)Nc1cnc(O)c(OC(F)(F)F)n1 + [H],106.4
N-H,O=C([N]c1cnc(O)c(OC(F)(F)F)n1)Nc1cccnc1 + [H],97.1
C-H,O=C(Nc1cccnc1)Nc1[c]nc(O)c(OC(F)(F)F)n1 + [H],110.1
O-H,[O]c1ncc(NC(=O)Nc2cccnc2)nc1OC(F)(F)F + [H],87.3

**CC(=O)c1cc(N(C)C)ccc1C1CC1**

bond,radicals formed,bond dissociation enthalpy (kcal/mol)
C-C,[CH3] + CN(C)c1ccc(C2CC2)c([C]=O)c1,82.4
C-C,C[C]=O + CN(C)c1c[c]c(C2CC2)cc1,94.1
C-N,CC(=O)c1c[c]ccc1C1CC1 + C[N]C,94.8
C-N,C[N]c1ccc(C2CC2)c(C(C)=O)c1 + [CH3],69.2
C-C,CC(=O)c1[c]ccc(N(C)C)c1 + [CH]1CC1,108.7
C-H,[CH2]C(=O)c1cc(N(C)C)ccc1C1CC1 + [H],95.5
C-H,CC(=O)c1[c]c(N(C)C)ccc1C1CC1 + [H],109.6
C-H,[CH2]N(C)c1ccc(C2CC2)c(C(C)=O)c1 + [H],90.2
C-H,CC(=O)c1cc(N(C)C)[c]cc1C1CC1 + [H],111.1
C-H,CC(=O)c1cc(N(C)C)c[c]c1C1CC1 + [H],112.1
C-H,CC(=O)c1cc(N(C)C)ccc1[C]1CC1 + [H],95.9
C-H,CC(=O)c1cc(N(C)C)ccc1C1[CH]C1 + [H],109.1

**Fc1cccc(C=CCCc2ccccc2)c1**

bond,radicals formed,bond dissociation enthalpy (kcal/mol)
C-F,[F] + [c]1cccc(C=CCCc2ccccc2)c1,126.6
C-C,Fc1c[c]ccc1 + [CH]=CCCc1ccccc1,117.4
C-C,[CH]=Cc1cccc(F)c1 + [CH2]Cc1ccccc1,102.1
C-C,[CH2]C=Cc1cccc(F)c1 + [CH2]c1ccccc1,58.8
C-C,[CH2]CC=Cc1cccc(F)c1 + [c]1ccccc1,103.7
C-H,Fc1[c]ccc(C=CCCc2ccccc2)c1 + [H],115.5
C-H,Fc1c[c]cc(C=CCCc2ccccc2)c1 + [H],112.9
C-H,Fc1cc[c]c(C=CCCc2ccccc2)c1 + [H],113.6
C-H,Fc1cccc([C]=CCCc2ccccc2)c1 + [H],102.6
C-H,Fc1cccc(C=[C]CCc2ccccc2)c1 + [H],108.0
C-H,Fc1cccc(C=C[CH]Cc2ccccc2)c1 + [H],82.1
C-H,Fc1cccc(C=CC[CH]c2ccccc2)c1 + [H],88.7
C-H,Fc1cccc(C=CCCc2[c]cccc2)c1 + [H],112.7
C-H,Fc1cccc(C=CCCc2c[c]ccc2)c1 + [H],112.5
C-H,Fc1cccc(C=CCCc2cc[c]cc2)c1 + [H],112.8
C-H,Fc1[c]c(C=CCCc2ccccc2)ccc1 + [H],114.6

**CCCC(C)CC1CC1**

bond,radicals formed,bond dissociation enthalpy (kcal/mol)
C-C,[CH3] + [CH2]CC(C)CC1CC1,88.7
C-C,[CH2]C + [CH2]C(C)CC1CC1,88.2
C-C,[CH2]CC + C[CH]CC1CC1,86.9
C-C,CCC[CH]CC1CC1 + [CH3],87.9
C-C,C[CH]CCC + [CH2]C1CC1,84.3
C-C,[CH2]C(C)CCC + [CH]1CC1,98.0
C-H,[CH2]CCC(C)CC1CC1 + [H],101.4
C-H,C[CH]CC(C)CC1CC1 + [H],98.0
C-H,CC[CH]C(C)CC1CC1 + [H],98.6
C-H,CCC[C](C)CC1CC1 + [H],96.7
C-H,[CH2]C(CCC)CC1CC1 + [H],101.3
C-H,CCCC(C)[CH]C1CC1 + [H],96.5
C-H,CCCC(C)C[C]1CC1 + [H],105.6
C-H,CCCC(C)CC1[CH]C1 + [H],108.7